Computed deprotonation enthalpies (gas phase, 298.15 K, ±2 kJ/mol)

CCC1CC(C(F)(F)F)OC1=O

{"ion_formed": "CC[C-]1CC(C(F)(F)F)OC1=O", "atom": "C", "deprotonation_enthalpy_kj_per_mol": 1499.4}

CCC1CC(C(N)=O)C(=O)O1

{"ion_formed": "CCC1C[C-](C(N)=O)C(=O)O1", "atom": "C", "deprotonation_enthalpy_kj_per_mol": 1433.0}
{"ion_formed": "CCC1CC(C([NH-])=O)C(=O)O1", "atom": "N", "deprotonation_enthalpy_kj_per_mol": 1481.7}